# Isomers, calculated (isolated molecules, 298.15 K, from a machine-learned potential, ±0.2 kcal/mol)

## C11H11ClO2S

| isomer | enthalpy above the lowest of these (kcal/mol) |
| --- | --- |
| CSCC(=O)/C=C(\O)c1ccc(Cl)cc1 | 0.0 |
| CSCC(=O)/C=C(/O)c1ccc(Cl)cc1 | 13.4 |

## C8H11NO4

| isomer | enthalpy above the lowest of these (kcal/mol) |
| --- | --- |
| C=C(C)CC(=O)O/N=C/C(=O)OC | 0.0 |
| C=C(C)CC(=O)O/N=C\C(=O)OC | 2.5 |

## C7H11F3O

| isomer | enthalpy above the lowest of these (kcal/mol) |
| --- | --- |
| OCC[C@@H]1CC[C@H]1C(F)(F)F | 0.0 |
| OCC[C@@H]1CC[C@@H]1C(F)(F)F | 1.7 |

## C8H14ClN

| isomer | enthalpy above the lowest of these (kcal/mol) |
| --- | --- |
| CN(/C=C/CCl)CC1CC1 | 0.0 |
| CN(/C=C\CCl)CC1CC1 | 3.9 |